Electron affinities of radicals, computed (gas phase, 298.15 K, machine-learned potential, ±0.6 kcal/mol)

radical: anion | electron affinity (kcal/mol)
O=C(NC1CC[N]CC1)c1ccco1: O=C(NC1CC[N-]CC1)c1ccco1 | 24.6
O=C(NC1CC[N]1)c1ccccc1: O=C(NC1CC[N-]1)c1ccccc1 | 32.2
O=C([N]C1CCNC1)NC1CCCc2ccccc21: O=C([N-]C1CCNC1)NC1CCCc2ccccc21 | 61.1
O=C([N]C1CCNC1)NC1CCc2ccccc21: O=C([N-]C1CCNC1)NC1CCc2ccccc21 | 62.4
O=C([N]C1CCc2ccccc21)NC1CCNC1: O=C([N-]C1CCc2ccccc21)NC1CCNC1 | 62.6
O=C([N]C1CCCc2ccccc21)NC1CCNC1: O=C([N-]C1CCCc2ccccc21)NC1CCNC1 | 62.9
O=C([N]C1CCCSC1)c1ccccc1OCC1CCCCCC1: O=C([N-]C1CCCSC1)c1ccccc1OCC1CCCCCC1 | 68.5
O=C([N]C1CCNCC1)c1ccco1: O=C([N-]C1CCNCC1)c1ccco1 | 68.8
O=C([N]C1CCN1)c1ccccc1: O=C([N-]C1CCN1)c1ccccc1 | 71.5
O=C([N]C1CCOC1)c1cnsc1: O=C([N-]C1CCOC1)c1cnsc1 | 77.0
O=C([N]C1CCCSC1)c1nnc[nH]1: O=C([N-]C1CCCSC1)c1nnc[nH]1 | 81.4
O=C([N]C1CCNC1)n1cc2ccncc2c1: O=C([N-]C1CCNC1)n1cc2ccncc2c1 | 85.2
O=C(NC1CCCSC1)C1=NN=C[N]1: O=C(NC1CCCSC1)c1nnc[n-]1 | 91.1